Conformers, computed (isolated molecules, atoms numbered as in the SMILES, hydrogens last, ±0.4 kJ/mol):

**FC(F)(F)[C@@H]1C[C@@H]1/C=C/c1cccs1**

| conformer | shape | relative energy (kJ/mol) |
| --- | --- | --- |
| 1 | F1-C2-C5-C6 146°; C6-C7-C8-C9 150°; C8-C9-C10-C11 -8° | 0.0 |
| 2 | F1-C2-C5-C6 144°; C6-C7-C8-C9 30°; C8-C9-C10-C11 -179° | 0.5 |
| 3 | F1-C2-C5-C6 21°; C6-C7-C8-C9 30°; C8-C9-C10-C11 21° | 4.9 |

**FC(F)(F)[C@@H]1C[C@H]1/C=C/c1cccs1**

| conformer | shape | relative energy (kJ/mol) |
| --- | --- | --- |
| 1 | F1-C2-C5-C6 33°; C6-C7-C8-C9 -25°; C8-C9-C10-C11 179° | 0.0 |
| 2 | F1-C2-C5-C6 -85°; C6-C7-C8-C9 31°; C8-C9-C10-C11 -179° | 3.8 |
| 3 | F1-C2-C5-C6 34°; C6-C7-C8-C9 -23°; C8-C9-C10-C11 -10° | 4.5 |
| 4 | F1-C2-C5-C6 35°; C6-C7-C8-C9 31°; C8-C9-C10-C11 2° | 8.5 |

**FC(F)(F)[C@@H]1C[C@H]1/C=C\c1cccs1**

| conformer | shape | relative energy (kJ/mol) |
| --- | --- | --- |
| 1 | F1-C2-C5-C6 32°; C6-C7-C8-C9 -168°; C8-C9-C10-C11 -30° | 0.0 |
| 2 | F1-C2-C5-C6 -86°; C6-C7-C8-C9 -92°; C8-C9-C10-C11 -176° | 0.8 |
| 3 | F1-C2-C5-C6 -87°; C6-C7-C8-C9 -55°; C8-C9-C10-C11 -24° | 5.7 |
| 4 | F1-C2-C5-C6 -79°; C6-C7-C8-C9 125°; C8-C9-C10-C11 29° | 7.3 |
| 5 | F1-C2-C5-C6 41°; C6-C7-C8-C9 131°; C8-C9-C10-C11 26° | 7.3 |

**COC/C=C/C(=O)CC(C)=O**

| conformer | shape | relative energy (kJ/mol) |
| --- | --- | --- |
| 1 | C1-O2-C3-C4 -179°; O2-C3-C4-C5 1°; C4-C5-C6-O7 -172°; C5-C6-C8-C9 -82°; C6-C8-C9-C10 -77° | 0.0 |
| 2 | C1-O2-C3-C4 83°; O2-C3-C4-C5 6°; C4-C5-C6-O7 169°; C5-C6-C8-C9 84°; C6-C8-C9-C10 79° | 2.7 |
| 3 | C1-O2-C3-C4 82°; O2-C3-C4-C5 7°; C4-C5-C6-O7 170°; C5-C6-C8-C9 83°; C6-C8-C9-C10 77° | 2.7 |
| 4 | C1-O2-C3-C4 -82°; O2-C3-C4-C5 -8°; C4-C5-C6-O7 172°; C5-C6-C8-C9 81°; C6-C8-C9-C10 75° | 3.2 |
| 5 | C1-O2-C3-C4 179°; O2-C3-C4-C5 -1°; C4-C5-C6-O7 0°; C5-C6-C8-C9 177°; C6-C8-C9-C10 71° | 5.4 |

**COCOCF**

| conformer | shape | relative energy (kJ/mol) |
| --- | --- | --- |
| 1 | C1-O2-C3-O4 69°; O2-C3-O4-C5 70°; C3-O4-C5-F6 74° | 0.0 |
| 2 | C1-O2-C3-O4 66°; O2-C3-O4-C5 61°; C3-O4-C5-F6 -90° | 3.3 |
| 3 | C1-O2-C3-O4 176°; O2-C3-O4-C5 -68°; C3-O4-C5-F6 -72° | 10.8 |
| 4 | C1-O2-C3-O4 179°; O2-C3-O4-C5 -72°; C3-O4-C5-F6 87° | 20.3 |

**C=CN(N)[C@@H]1CC[C@@H]1NO**

| conformer | shape | relative energy (kJ/mol) |
| --- | --- | --- |
| 1 | C1-C2-N3-N4 -17°; C2-N3-N4-H14 85°; C2-N3-C5-C6 -59°; C7-C8-N9-O10 177°; C8-N9-O10-H23 86° | 0.0 |
| 2 | C1-C2-N3-N4 -12°; C2-N3-N4-H14 70°; C2-N3-C5-C6 -57°; C7-C8-N9-O10 86°; C8-N9-O10-H23 -127° | 0.6 |
| 3 | C1-C2-N3-N4 -10°; C2-N3-N4-H14 64°; C2-N3-C5-C6 -57°; C7-C8-N9-O10 176°; C8-N9-O10-H23 49° | 2.9 |
| 4 | C1-C2-N3-N4 152°; C2-N3-N4-H14 -103°; C2-N3-C5-C6 -179°; C7-C8-N9-O10 166°; C8-N9-O10-H23 80° | 4.4 |
| 5 | C1-C2-N3-N4 -148°; C2-N3-N4-H14 -154°; C2-N3-C5-C6 177°; C7-C8-N9-O10 87°; C8-N9-O10-H23 -128° | 4.9 |